Computed bond strengths of C=Cc1cccc(C=O)n1 (gas phase, 298.15 K, ±2 kJ/mol):

{"bond": "C-C", "radicals_formed": "vinyl radical ([CH]=C) + O=Cc1ccc[c]n1", "bond_dissociation_enthalpy_kj_per_mol": 473.8}
{"bond": "C-C", "radicals_formed": "C=Cc1ccc[c]n1 + formyl radical ([CH]=O)", "bond_dissociation_enthalpy_kj_per_mol": 391.2}
{"bond": "C-H", "radicals_formed": "[CH]=Cc1cccc(C=O)n1 + hydrogen atom ([H])", "bond_dissociation_enthalpy_kj_per_mol": 466.0}
{"bond": "C-H", "radicals_formed": "C=[C]c1cccc(C=O)n1 + hydrogen atom ([H])", "bond_dissociation_enthalpy_kj_per_mol": 444.9}
{"bond": "C-H", "radicals_formed": "C=Cc1[c]ccc(C=O)n1 + hydrogen atom ([H])", "bond_dissociation_enthalpy_kj_per_mol": 473.2}
{"bond": "C-H", "radicals_formed": "C=Cc1c[c]cc(C=O)n1 + hydrogen atom ([H])", "bond_dissociation_enthalpy_kj_per_mol": 469.9}
{"bond": "C-H", "radicals_formed": "C=Cc1cc[c]c(C=O)n1 + hydrogen atom ([H])", "bond_dissociation_enthalpy_kj_per_mol": 483.5}
{"bond": "C-H", "radicals_formed": "C=Cc1cccc([C]=O)n1 + hydrogen atom ([H])", "bond_dissociation_enthalpy_kj_per_mol": 390.3}